## Calculated enthalpies of isomers (gas phase, 298.15 K)

### C16H14Cl2 (±0.3 kcal/mol)

| isomer | enthalpy above the lowest of these (kcal/mol) |
| --- | --- |
| Clc1ccc([C@@H]2CC[C@H]2c2ccc(Cl)cc2)cc1 | 0.0 |
| Clc1ccc([C@H]2CC[C@H]2c2ccc(Cl)cc2)cc1 | 2.2 |

### C7H11NO3 (±0.2 kcal/mol)

| isomer | enthalpy above the lowest of these (kcal/mol) |
| --- | --- |
| NC(=O)/C=C/C(=O)CCCO | 0.0 |
| NC(=O)/C=C\C(=O)CCCO | 0.7 |

### C6H10N2O2 (±0.2 kcal/mol)

| isomer | enthalpy above the lowest of these (kcal/mol) |
| --- | --- |
| CC(=O)N/C=C\C(=O)CN | 0.0 |
| CC(=O)N/C=C/C(=O)CN | 5.9 |

### C7H9NO2 (±0.5 kcal/mol)

| isomer | enthalpy above the lowest of these (kcal/mol) |
| --- | --- |
| CC(O)(O)c1ccncc1 | 0.0 |
| CC#CCC(=O)/N=C/OC | 50.3 |

### C5H6N2O3 (±0.2 kcal/mol)

| isomer | enthalpy above the lowest of these (kcal/mol) |
| --- | --- |
| N#CCC/C(O)=C/[N+](=O)[O-] | 0.0 |
| N#CCC/C(O)=C\[N+](=O)[O-] | 8.5 |

### C10H16O (±0.2 kcal/mol)

| isomer | enthalpy above the lowest of these (kcal/mol) |
| --- | --- |
| C(=C\C1CC1)/OCC1CCC1 | 0.0 |
| C(=C/C1CC1)/OCC1CCC1 | 0.3 |

### C8H11NO2 (±0.2 kcal/mol)

| isomer | enthalpy above the lowest of these (kcal/mol) |
| --- | --- |
| CC(=O)/C=N/C(=O)CC1CC1 | 0.0 |
| CC(=O)/C=N\C(=O)CC1CC1 | 2.3 |

### C15H29BN2O3S2 (±0.3 kcal/mol)

| isomer | enthalpy above the lowest of these (kcal/mol) |
| --- | --- |
| C[C@@H]([C@@H]1CCCC[C@H]2CN[C@@H]21)[C@]1(S)C[C@@H](B(O)O)OCS[C@@H]1N | 0.0 |
| C[C@@H]([C@@H]1CCCC[C@H]2CN[C@@H]21)[C@]1(S)C[C@@H](B(O)O)OCS[C@H]1N | 2.6 |
| C[C@@H]([C@@H]1CCCC[C@@H]2CN[C@@H]21)[C@]1(S)C[C@@H](B(O)O)OCS[C@H]1N | 3.4 |
| C[C@@H]([C@@H]1CCCC[C@H]2CN[C@@H]21)[C@@]1(S)C[C@@H](B(O)O)OCS[C@@H]1N | 3.4 |